## Heats of reaction, computed (isolated molecules, 298.15 K, ±0.9 kcal/mol)

{"reaction": "CS(=O)(=O)COC(=O)C(N)CO = C=C(N)C(=O)OCS(C)(=O)=O + water (O)", "type": "loss of water", "reaction_enthalpy_kcal_per_mol": 5.5, "delta_g_kcal_per_mol": -6.3, "log10_k": 4.6}
{"reaction": "CS(=O)(=O)COC(=O)C(N)CO + chlorine (ClCl) = CS(=O)(=O)C(Cl)OC(=O)C(N)CO + hydrogen chloride (Cl)", "type": "chlorination of a saturated carbon", "reaction_enthalpy_kcal_per_mol": -24.1, "delta_g_kcal_per_mol": -24.2, "log10_k": 17.7}
{"reaction": "CS(=O)(=O)COC(=O)C(N)Cc1ccccc1 + chlorine (ClCl) = CS(=O)(=O)C(Cl)OC(=O)C(N)Cc1ccccc1 + hydrogen chloride (Cl)", "type": "chlorination of a saturated carbon", "reaction_enthalpy_kcal_per_mol": -23.7, "delta_g_kcal_per_mol": -23.3, "log10_k": 17.1}
{"reaction": "CS(=O)(=O)COC(=O)C(N)Cc1ccccc1 + nitric acid (O[N+](=O)[O-]) = CS(=O)(=O)COC(=O)C(N)Cc1ccc([N+](=O)[O-])cc1 + water (O)", "type": "nitration of the aromatic ring with nitric acid", "reaction_enthalpy_kcal_per_mol": -29.6, "delta_g_kcal_per_mol": -27.9, "log10_k": 20.5}